Distorted molecules, computed positions (Å), relaxed positions (Å), forces (eV/Å, ±0.009) and work on the way back, half of force times distance (eV). Atoms in the order of the SMILES, hydrogens last

CC(=O)CC/C(O)=C/C(N)=O

atom x y z x0 y0 z0 Fx Fy Fz work
C1 1.35 2.62 1.27 1.36 2.66 1.32 0.61 1.65 2.99 0.11
C2 0.18 1.93 0.75 0.15 1.93 0.79 -1.09 -0.57 -0.12 0.01
O3 -0.33 2.23 -0.31 -0.33 2.18 -0.29 -0.09 -0.36 0.28 0.01
C4 -0.36 0.88 1.71 -0.43 0.87 1.71 -5.08 0.63 -2.05 0.17
C5 -1.43 -0.10 0.98 -1.38 -0.09 0.98 3.88 -0.44 -0.31 0.09
C6 -0.64 -1.12 0.15 -0.62 -1.07 0.16 -0.49 1.98 -0.48 0.04
O7 0.08 -1.94 0.92 0.05 -1.97 0.89 -0.74 0.37 0.29 0.00
C8 -0.58 -1.05 -1.22 -0.57 -1.05 -1.19 1.12 -2.23 2.44 0.04
C9 0.24 -2.07 -1.95 0.23 -2.03 -1.91 -4.85 6.78 -0.28 0.15
N10 0.21 -1.94 -3.24 0.23 -1.96 -3.26 0.97 -1.42 -3.00 0.05
O11 0.84 -2.86 -1.39 0.87 -2.92 -1.33 4.44 -6.10 3.87 0.37
H12 1.57 3.54 0.75 1.58 3.52 0.70 0.28 0.08 -0.60 0.02
H13 2.19 1.94 1.32 2.21 1.98 1.32 0.10 0.15 0.05 0.00
H14 1.11 3.00 2.37 1.20 2.97 2.35 0.50 -1.07 -1.98 0.06
H15 -1.02 1.41 2.44 -0.97 1.40 2.50 0.86 -0.06 -0.30 0.01
H16 0.33 0.34 2.21 0.37 0.32 2.20 2.27 -1.43 1.42 0.05
H17 -1.98 0.47 0.31 -2.05 0.48 0.34 -1.29 0.96 -0.76 0.04
H18 -1.99 -0.70 1.66 -1.96 -0.64 1.71 -0.79 -0.09 1.00 0.01
H19 0.53 -2.42 0.24 0.52 -2.55 0.24 1.22 -1.51 -0.52 0.09
H20 -1.10 -0.28 -1.65 -1.11 -0.28 -1.72 -1.13 1.47 -1.24 0.05
H21 -0.14 -1.14 -3.69 -0.19 -1.18 -3.74 -0.51 0.94 -0.51 0.01
H22 0.82 -2.57 -3.75 0.84 -2.57 -3.77 -0.20 0.28 -0.19 0.00

Sum of the work: 1.41 eV. Energy above the relaxed shape: 1.36 eV

N#Cc1ccc([C@H]2CC[C@H]([C@H]3CO3)C2)cc1

atom x y z x0 y0 z0 Fx Fy Fz work
N1 -1.22 5.04 -4.03 -1.31 5.05 -4.03 -0.34 -0.76 1.16 0.01
C2 -1.04 4.20 -3.23 -0.93 4.20 -3.35 2.17 -0.21 -1.43 0.21
C3 -0.39 3.05 -2.48 -0.46 3.13 -2.51 -15.21 7.79 0.53 0.84
C4 0.72 2.66 -2.61 0.84 2.65 -2.65 18.29 -5.24 -3.31 1.19
C5 1.34 1.52 -1.77 1.28 1.62 -1.83 -8.15 6.29 -1.85 0.61
C6 0.40 1.12 -0.85 0.45 1.05 -0.87 8.11 -4.24 -1.18 0.36
C7 1.00 -0.03 -0.06 0.94 -0.05 0.03 -6.03 1.48 2.67 0.29
C8 1.09 0.50 1.48 1.10 0.40 1.50 5.57 -0.54 -2.59 0.03
C9 0.93 -0.75 2.16 0.82 -0.85 2.31 -8.22 1.74 3.50 0.63
C10 -0.48 -1.38 1.57 -0.37 -1.47 1.57 5.96 -2.50 -3.00 0.44
C11 -0.72 -2.85 1.98 -0.64 -2.89 1.99 1.79 2.54 2.55 0.03
C12 -1.00 -3.83 1.04 -1.05 -3.94 1.07 -3.18 -5.57 -0.89 0.37
O13 0.28 -3.88 1.61 0.30 -3.88 1.56 0.83 1.67 -0.78 0.03
C14 -0.16 -1.22 -0.03 -0.01 -1.29 0.09 11.04 -3.00 6.57 1.33
C15 -0.83 1.53 -0.82 -0.85 1.55 -0.74 -6.52 1.75 2.58 0.19
C16 -1.30 2.61 -1.53 -1.31 2.58 -1.54 -3.25 -1.03 1.01 0.03
H17 1.45 3.19 -3.42 1.49 3.08 -3.40 -1.93 -1.47 2.02 0.06
H18 2.27 1.26 -1.91 2.29 1.24 -1.95 4.50 -1.52 -0.45 0.07
H19 1.91 -0.36 -0.41 1.91 -0.37 -0.34 1.66 -0.62 -0.78 -0.02
H20 2.31 0.95 1.74 2.07 0.85 1.68 -3.80 -0.85 -0.91 0.53
H21 0.33 1.17 1.73 0.34 1.16 1.73 -0.70 1.20 0.10 -0.01
H22 0.60 -0.52 3.20 0.62 -0.66 3.36 0.86 -0.37 -0.14 0.02
H23 1.62 -1.44 2.19 1.67 -1.54 2.25 3.91 -3.59 -0.37 0.27
H24 -1.32 -0.85 1.70 -1.26 -0.88 1.81 -2.82 2.20 1.27 -0.05
H25 -0.86 -2.99 3.08 -0.93 -3.01 3.04 -0.76 0.13 -1.12 0.05
H26 -1.56 -4.78 1.51 -1.62 -4.79 1.44 0.57 2.19 -1.71 0.03
H27 -1.15 -3.69 -0.09 -1.16 -3.71 0.02 0.48 0.04 1.90 0.10
H28 0.54 -2.24 -0.29 0.53 -2.17 -0.26 -2.32 2.53 0.36 0.11
H29 -0.96 -1.16 -0.51 -0.88 -1.16 -0.54 -6.52 0.91 -4.80 -0.19
H30 -1.53 1.12 -0.05 -1.52 1.13 0.00 0.62 0.06 -0.62 -0.01
H31 -2.46 3.00 -1.44 -2.32 2.96 -1.44 3.41 -1.02 -0.28 0.26

Sum of the work: 7.79 eV. Energy above the relaxed shape: 7.75 eV

O=CCC[C@H](F)Br

atom x y z x0 y0 z0 Fx Fy Fz work
O1 -0.42 1.18 1.78 -0.41 1.20 1.76 0.68 0.44 0.51 0.00
C2 -1.26 0.70 1.08 -1.27 0.70 1.08 -1.23 -0.78 -0.66 0.01
C3 -1.00 0.14 -0.31 -1.03 0.12 -0.29 -1.01 -0.36 0.58 0.02
C4 0.44 0.25 -0.74 0.41 0.24 -0.76 -0.80 -0.37 -1.58 0.03
C5 1.41 -0.56 0.04 1.39 -0.59 0.02 0.21 -1.22 -2.10 0.04
F6 2.64 -0.37 -0.51 2.65 -0.38 -0.48 -0.03 0.05 0.43 0.01
Br7 1.01 -2.50 -0.14 1.01 -2.49 -0.13 0.05 0.42 0.09 0.00
H8 -2.32 0.59 1.43 -2.31 0.64 1.44 0.50 0.18 -0.16 0.01
H9 -1.38 -0.91 -0.28 -1.36 -0.92 -0.27 0.40 0.34 0.02 0.00
H10 -1.71 0.61 -1.00 -1.70 0.64 -0.98 0.44 0.11 0.16 0.01
H11 0.73 1.28 -0.66 0.74 1.27 -0.67 0.30 0.39 -0.04 0.00
H12 0.49 -0.08 -1.81 0.48 -0.05 -1.81 0.22 0.38 0.91 0.00
H13 1.40 -0.40 1.06 1.40 -0.37 1.08 0.28 0.42 1.84 0.02

Sum of the work: 0.15 eV. Energy above the relaxed shape: 0.15 eV